Proton affinities of O=[N+]([O-])CN=CCCO (calculated, isolated molecules, 298.15 K, ±0.5 kcal/mol)

{"ion_formed": "O=[N+]([O-])C[NH+]=CCCO", "atom": "N", "proton_affinity_kcal_per_mol": 214.9}